## Calculated tautomers (gas phase, 298.15 K, ±0.4 kcal/mol)

tautomer A: tautomer B; ΔH (A to B) (kcal/mol); ΔG (A to B) (kcal/mol)
C#CCOCC(=O)OC: C#CCOC=C(O)OC; 24.3; 24.5
C#CCOCC(N)=O: C#CCOC=C(N)O; 24.5; 24.7
C#CCOCC(N)=O: C#CCOCC(=N)O; 12.2; 12.7
C#CCOC[N+](=O)[O-]: C#CCOC=[N+]([O-])O; 14.8; 14.6
C=CCOCC(=O)OC: C=CCOC=C(O)OC; 25.1; 25.3
C=CCOCC(N)=O: C=CCOCC(=N)O; 12.4; 13.3
C=CCOCC(N)=O: C=CCOC=C(N)O; 24.4; 24.7
C=CCOC[N+](=O)[O-]: C=CCOC=[N+]([O-])O; 15.3; 14.7
CC#CCOCC(C)=O: C=C(O)COCC#CC; 10.1; 10.7
CC#CCOCC(C)=O: CC#CCOC=C(C)O; 7.5; 7.6
CC(=O)COCC#N: CC(O)=COCC#N; 7.9; 8.3
CC(=O)COCC#N: C=C(O)COCC#N; 10.3; 11.1
CC(=O)COCC(C)=O: C=C(O)COCC(C)=O; 8.7; 9.8
CC(=O)COCC(C)=O: C=C(O)COCC(=C)O; 20.6; 22.0
CC(=O)COCC(C)=O: CC(O)=COC=C(C)O; 14.0; 15.2
CC(=O)COCC(C)=O: C=C(O)COC=C(C)O; 18.3; 19.3
CC(=O)COCC(C)C: CC(O)=COCC(C)C; 7.1; 7.8
CC(=O)COCC(C)C: C=C(O)COCC(C)C; 10.3; 11.5
CC(=O)COCC(N)=O: CC(=O)COCC(=N)O; 12.4; 11.9
CC(=O)COCC(N)=O: CC(O)=COC=C(N)O; 31.4; 31.3
CC(=O)COCC(N)=O: CC(O)=COCC(=N)O; 19.5; 19.8
CC(=O)COCC(N)=O: C=C(O)COCC(N)=O; 10.7; 10.7
CC(=O)COCCO: C=C(O)COCCO; 11.0; 10.9
CC(=O)COCCO: CC(O)=COCCO; 7.2; 6.9